Computed positions (Å) and forces (eV/Å, ±0.009), a distorted molecule. Atoms in the order of the SMILES, hydrogens last

## C#CC=C=C[C@@H]1CO1

Energy above the relaxed shape: 3.885 eV

14
positions, forces
C 2.443 2.914 -0.364 7.999 30.229 9.578
C 2.198 1.982 -0.743 -7.476 -28.156 -10.088
C 1.785 0.602 -1.122 0.324 0.650 -0.319
C 1.001 -0.176 -0.403 -0.841 1.175 -0.369
C 0.065 -0.850 0.212 1.146 -1.289 0.943
C -1.412 -0.874 -0.009 4.081 -4.280 4.329
C -2.317 -1.185 1.048 2.330 -3.530 3.954
O -1.931 -2.219 0.004 -1.412 1.914 0.393
H 2.746 4.088 -0.276 -1.006 -3.938 0.217
H 2.072 0.147 -2.085 0.228 0.681 0.488
H 0.509 -1.622 0.905 -1.042 0.717 -0.471
H -1.809 -0.230 -0.573 -2.526 4.516 -5.376
H -1.855 -1.592 2.109 -1.237 1.405 -2.721
H -3.303 -0.786 1.147 -0.570 -0.097 -0.559